# Computed geometry and vibrations of c1ccc2c(c1)CO[C@H]1NCN[C@@H]21, C10H12N2O (isolated molecules, Å, at the energy minimum)

Frequencies (harmonic, cm-1): 79, 96, 156, 219, 248, 278, 347, 373, 395, 444, 491, 538, 618, 662, 686, 724, 752, 760, 788, 834, 875, 886, 912, 929, 963, 974, 989, 1002, 1021, 1048, 1059, 1095, 1119, 1134, 1166, 1174, 1183, 1220, 1224, 1238, 1274, 1291, 1316, 1328, 1332, 1372, 1379, 1394, 1406, 1441, 1478, 1493, 1498, 1533, 1535, 1632, 1658, 2978, 3011, 3038, 3054, 3105, 3112, 3169, 3181, 3193, 3206, 3490, 3568
Zero-point energy: 5.775 eV
Entropy at 298.15 K (vibrations below 60 cm^-1 counted as 60): 405.5 J/(mol K)
Rotational constants (GHz): 1.811, 0.642, 0.505

25
C10H12N2O
H 1.18 -1.42 -1.65
H -0.51 -3.49 1.47
H 1.38 -3.28 0.19
H -1.22 -1.14 -1.29
H -1.43 -3.51 -0.04
H -2.64 0.85 -0.33
H 2.69 0.76 0.66
C 1.97 0.38 -0.07
O 1.72 -0.96 0.28
C -1.63 2.72 -0.01
N -1.12 -1.61 0.74
H -0.63 -1.24 1.55
C 0.71 1.21 -0.05
C 0.79 -1.54 -0.63
C -0.67 -2.98 0.52
N 0.57 -2.92 -0.29
H 2.44 0.43 -1.06
C -1.69 1.35 -0.20
H 1.73 3.07 0.28
C -0.59 -0.90 -0.43
H -0.35 4.41 0.31
C -0.40 3.34 0.16
C 0.77 2.59 0.14
C -0.52 0.58 -0.23
H -2.54 3.30 0.01